Calculated positions (Å), relaxed molecules. Atoms in the order of the SMILES, hydrogens last

COCC(=O)[C@H](O)Cc1ccccc1:

28
COCC(=O)[C@H](O)Cc1ccccc1
C 0.560 1.435 -2.113
O -0.040 0.170 -1.915
C -1.366 0.292 -1.476
C -1.864 -1.042 -0.977
O -3.052 -1.296 -0.978
C -0.882 -2.057 -0.419
O -1.485 -3.326 -0.413
C -0.482 -1.684 1.024
C 0.339 -0.435 1.188
C 1.674 -0.406 0.782
C 2.443 0.739 0.942
C 1.887 1.880 1.515
C 0.560 1.864 1.926
C -0.206 0.712 1.763
H 0.581 2.001 -1.178
H 0.023 2.009 -2.873
H 1.577 1.258 -2.449
H -1.438 1.003 -0.643
H -2.034 0.631 -2.273
H 0.004 -2.085 -1.052
H -2.437 -3.168 -0.475
H -1.397 -1.617 1.615
H 0.075 -2.544 1.396
H 2.114 -1.291 0.338
H 3.476 0.743 0.624
H 2.486 2.771 1.646
H 0.121 2.742 2.379
H -1.237 0.701 2.096

Double bond: C4=O5
Aromatic bonds: C9:C10, C9:C14, C10:C11, C11:C12, C12:C13, C13:C14

O=C1[C@H](CCl)CC[C@@H]1Cc1ccccc1:

30
O=C1[C@H](CCl)CC[C@@H]1Cc1ccccc1
O -2.756 -0.094 0.660
C -1.987 0.061 -0.259
C -1.500 -1.044 -1.193
C -1.391 -2.363 -0.468
Cl -0.951 -3.679 -1.595
C -0.208 -0.477 -1.776
C -0.473 1.035 -1.867
C -1.326 1.383 -0.638
C -0.553 1.954 0.566
C 0.585 1.081 1.019
C 1.878 1.280 0.535
C 2.915 0.424 0.891
C 2.672 -0.646 1.747
C 1.393 -0.839 2.257
C 0.359 0.018 1.898
H -2.255 -1.128 -1.983
H -2.334 -2.636 -0.005
H -0.611 -2.325 0.289
H 0.046 -0.919 -2.736
H 0.616 -0.675 -1.087
H 0.449 1.610 -1.913
H -1.038 1.250 -2.775
H -2.120 2.091 -0.881
H -1.264 2.088 1.382
H -0.173 2.940 0.292
H 2.076 2.114 -0.127
H 3.910 0.592 0.503
H 3.475 -1.313 2.025
H 1.200 -1.656 2.940
H -0.635 -0.135 2.299

Double bond: O1=C2
Aromatic bonds: C10:C11, C10:C15, C11:C12, C12:C13, C13:C14, C14:C15

CN(C)/C=C/C=N/c1ccc(N)cc1:

29
CN(C)/C=C/C=N/c1ccc(N)cc1
C 2.885 3.349 1.554
N 3.194 2.431 0.483
C 4.081 2.940 -0.541
C 2.230 1.543 0.100
C 1.046 1.308 0.712
C 0.181 0.261 0.232
N -0.952 0.004 0.774
C -1.700 -1.072 0.261
C -1.130 -2.278 -0.157
C -1.923 -3.311 -0.639
C -3.307 -3.168 -0.721
N -4.113 -4.232 -1.152
C -3.880 -1.973 -0.283
C -3.089 -0.948 0.213
H 2.543 2.798 2.426
H 3.786 3.897 1.820
H 2.106 4.067 1.269
H 5.012 3.274 -0.085
H 4.310 2.147 -1.249
H 3.641 3.780 -1.089
H 2.493 0.956 -0.773
H 0.711 1.872 1.571
H 0.534 -0.303 -0.641
H -0.061 -2.421 -0.075
H -1.464 -4.245 -0.939
H -3.647 -4.860 -1.785
H -4.997 -3.937 -1.533
H -4.955 -1.853 -0.321
H -3.537 -0.029 0.562

Double bonds: C4=C5, C6=N7
Aromatic bonds: C8:C9, C8:C14, C9:C10, C10:C11, C11:C13, C13:C14

CCCOC(F)(F)F:

15
CCCOC(F)(F)F
C -0.188 1.425 1.422
C 0.391 1.354 0.017
C 0.622 -0.061 -0.453
O -0.666 -0.707 -0.518
C -0.641 -1.991 -0.876
F -0.104 -2.181 -2.088
F 0.065 -2.751 -0.027
F -1.881 -2.445 -0.899
H -0.320 2.459 1.734
H -1.157 0.932 1.466
H 0.472 0.937 2.139
H 1.351 1.870 -0.025
H -0.270 1.853 -0.693
H 1.254 -0.609 0.247
H 1.074 -0.083 -1.443

C=CC1=NCCO1:

14
C=CC1=NCCO1
C -0.180 -0.069 -2.659
C -0.753 -0.601 -1.578
C -0.328 -0.292 -0.220
N -0.847 -0.791 0.830
C -0.082 -0.256 1.961
C 0.833 0.809 1.336
O 0.708 0.580 -0.082
H 0.636 0.631 -2.568
H -0.521 -0.329 -3.650
H -1.570 -1.304 -1.648
H -0.755 0.159 2.709
H 0.478 -1.068 2.425
H 1.881 0.706 1.603
H 0.500 1.824 1.544

Double bonds: C1=C2, C3=N4

C[C@H]1C(=O)OC[C@H]1[SiH3]:

18
C[C@H]1C(=O)OC[C@H]1[SiH3]
C 0.478 1.493 -0.833
C 0.940 0.427 0.159
C 0.806 0.986 1.569
O 1.503 1.798 2.102
O -0.280 0.447 2.177
C -0.962 -0.443 1.279
C 0.072 -0.838 0.225
Si -0.651 -1.494 -1.378
H -0.576 1.735 -0.694
H 1.058 2.403 -0.693
H 0.615 1.152 -1.859
H 1.989 0.196 -0.019
H -1.813 0.094 0.853
H -1.329 -1.283 1.862
H 0.684 -1.640 0.651
H -1.606 -0.528 -1.955
H 0.433 -1.750 -2.347
H -1.364 -2.755 -1.098

Double bond: C3=O4